**Conformers (calculated, isolated molecules, atoms numbered as in the SMILES, hydrogens last, from a machine-learned potential, ±0.4 kJ/mol)**

**O/N=C\[C@]12CCC[C@H]1CCNC2**

conformer	shape	relative energy (kJ/mol)
1	H13-O1-N2-C3 179°; N2-C3-C4-C5 -63°; C3 on C4 equatorial; C5 on C4 axial; C7 on C8 equatorial	0.0
2	H13-O1-N2-C3 -180°; N2-C3-C4-C5 172°; C3 on C4 equatorial; C5 on C4 axial; C7 on C8 equatorial	2.6
3	H13-O1-N2-C3 -180°; N2-C3-C4-C5 55°; C3 on C4 axial; C5 on C4 equatorial; C7 on C8 axial	2.6
4	H13-O1-N2-C3 180°; N2-C3-C4-C5 62°	12.6
5	H13-O1-N2-C3 179°; N2-C3-C4-C5 -53°	14.7

**COC(=O)c1cnncc1[C@H](C)C#Cc1cccnc1Cl**

conformer	shape	relative energy (kJ/mol)
1	C1-O2-C3-O4 1°; O2-C3-C5-C6 14°; C9-C10-C11-C12 91°	0.0
2	C1-O2-C3-O4 -6°; O2-C3-C5-C6 125°; C9-C10-C11-C12 -91°	1.9
3	C1-O2-C3-O4 -2°; O2-C3-C5-C6 25°; C9-C10-C11-C12 10°	2.0
4	C1-O2-C3-O4 6°; O2-C3-C5-C6 -134°; C9-C10-C11-C12 -4°	3.5
5	C1-O2-C3-O4 3°; O2-C3-C5-C6 -47°; C9-C10-C11-C12 -96°	4.5

**CC(=O)Nc1cc(O)ccc1/C=N/O**

conformer	shape	relative energy (kJ/mol)
1	C1-C2-N4-C5 178°; C2-N4-C5-C6 1°; C6-C7-O8-H20 0°; C10-C11-C12-N13 180°; C12-N13-O14-H24 180°; hydrogen bond N4-H···N13 1.89 Å	0.0
2	C1-C2-N4-C5 -179°; C2-N4-C5-C6 -1°; C6-C7-O8-H20 -180°; C10-C11-C12-N13 -180°; C12-N13-O14-H24 179°; hydrogen bond N4-H···N13 1.89 Å	5.3
3	C1-C2-N4-C5 0°; C2-N4-C5-C6 33°; C6-C7-O8-H20 178°; C10-C11-C12-N13 173°; C12-N13-O14-H24 -178°; hydrogen bond N4-H···N13 1.94 Å	24.7
4	C1-C2-N4-C5 177°; C2-N4-C5-C6 17°; C6-C7-O8-H20 -1°; C10-C11-C12-N13 27°; C12-N13-O14-H24 -179°	26.6
5	C1-C2-N4-C5 177°; C2-N4-C5-C6 21°; C6-C7-O8-H20 180°; C10-C11-C12-N13 28°; C12-N13-O14-H24 -179°	30.6

**CC(=O)Nc1cc(O)ccc1/C=N\O**

conformer	shape	relative energy (kJ/mol)
1	C1-C2-N4-C5 -179°; C2-N4-C5-C6 -22°; C6-C7-O8-H20 1°; C10-C11-C12-N13 -136°; C12-N13-O14-H24 175°; hydrogen bond N4-H···O14 1.87 Å	0.0
2	C1-C2-N4-C5 -179°; C2-N4-C5-C6 -26°; C6-C7-O8-H20 -180°; C10-C11-C12-N13 -134°; C12-N13-O14-H24 175°; hydrogen bond N4-H···O14 1.88 Å	5.0
3	C1-C2-N4-C5 -178°; C2-N4-C5-C6 -20°; C6-C7-O8-H20 -180°; C10-C11-C12-N13 -40°; C12-N13-O14-H24 -177°	13.1
4	C1-C2-N4-C5 5°; C2-N4-C5-C6 48°; C6-C7-O8-H20 0°; C10-C11-C12-N13 131°; C12-N13-O14-H24 -178°; hydrogen bond N4-H···O14 1.93 Å	14.9

**CC(=O)c1c(C)cc2ocnc2c1Cc1ccccc1**

conformer	shape	relative energy (kJ/mol)
1	C1-C2-C4-C5 71°; C12-C13-C14-C15 -116°; C13-C14-C15-C16 -124°	0.0
2	C1-C2-C4-C5 -98°; C12-C13-C14-C15 -75°; C13-C14-C15-C16 -76°	6.2

**C=CCC(C)(C)C(=O)OC**

conformer	shape	relative energy (kJ/mol)
1	C1-C2-C3-C4 -110°; C2-C3-C4-C5 175°; C3-C4-C7-O8 -126°; C4-C7-O9-C10 -179°	0.0
2	C1-C2-C3-C4 -119°; C2-C3-C4-C5 64°; C3-C4-C7-O8 134°; C4-C7-O9-C10 -178°	0.4
3	C1-C2-C3-C4 -117°; C2-C3-C4-C5 59°; C3-C4-C7-O8 -20°; C4-C7-O9-C10 177°	0.7
4	C1-C2-C3-C4 -115°; C2-C3-C4-C5 62°; C3-C4-C7-O8 3°; C4-C7-O9-C10 -179°	4.1